# Enthalpies of isomers (computed, gas phase, 298.15 K)

## C14H25BClN3O3 (±0.3 kcal/mol)

{"isomer": "CN1C[C@@H](B(O)O)[C@@H](Cl)[C@]2(C(=O)N[C@@]3(C)C[N@]3C)CCC[C@@H]12", "delta_h_relative_to_the_lowest_isomer_listed_kcal_per_mol": 11.5}
{"isomer": "CN1C[C@@H](B(O)O)[C@@H](Cl)[C@@]2(C(=O)N[C@@]3(C)C[N@@]3C)CCC[C@@H]12", "delta_h_relative_to_the_lowest_isomer_listed_kcal_per_mol": 8.1}
{"isomer": "CN1C[C@@H](B(O)O)[C@@H](Cl)[C@@]2(C(=O)N[C@]3(C)C[N@]3C)CCC[C@H]12", "delta_h_relative_to_the_lowest_isomer_listed_kcal_per_mol": 2.2}
{"isomer": "CN1C[C@@H](B(O)O)[C@@H](Cl)[C@@]2(C(=O)N[C@@]3(C)C[N@]3C)CCC[C@H]12", "delta_h_relative_to_the_lowest_isomer_listed_kcal_per_mol": 0.0}

## C9H9NO3 (±0.6 kcal/mol)

{"isomer": "C#CC[C@@H]1C(=O)NC(=O)[C@H]1[C@@H]1CO1", "delta_h_relative_to_the_lowest_isomer_listed_kcal_per_mol": 73.4}
{"isomer": "Nc1cccc(C(=O)CC(=O)O)c1", "delta_h_relative_to_the_lowest_isomer_listed_kcal_per_mol": 11.6}
{"isomer": "O=N[C@@H](Cc1ccccc1)C(=O)O", "delta_h_relative_to_the_lowest_isomer_listed_kcal_per_mol": 69.3}
{"isomer": "O=CCNC(=O)c1cccc(O)c1", "delta_h_relative_to_the_lowest_isomer_listed_kcal_per_mol": 24.2}
{"isomer": "CC(=O)Nc1cccc(C(=O)O)c1", "delta_h_relative_to_the_lowest_isomer_listed_kcal_per_mol": 0.0}
{"isomer": "COC(=O)[C@@H](C#N)Cc1ccco1", "delta_h_relative_to_the_lowest_isomer_listed_kcal_per_mol": 47.7}
{"isomer": "O=[N+]([O-])[C@@H]1O[C@H]1Cc1ccccc1", "delta_h_relative_to_the_lowest_isomer_listed_kcal_per_mol": 116.1}
{"isomer": "O=CCC(=O)Nc1cccc(O)c1", "delta_h_relative_to_the_lowest_isomer_listed_kcal_per_mol": 23.5}

## C8H16N4O3 (±0.2 kcal/mol)

{"isomer": "CN(C(=O)O)[C@@H]1O[C@@H]2CNC[C@@H]2[C@H]1NN", "delta_h_relative_to_the_lowest_isomer_listed_kcal_per_mol": 0.0}
{"isomer": "CN(C(=O)O)[C@@H]1O[C@@H]2CNC[C@H]2[C@@H]1NN", "delta_h_relative_to_the_lowest_isomer_listed_kcal_per_mol": 16.9}
{"isomer": "CN(C(=O)O)[C@@H]1O[C@@H]2CNC[C@@H]2[C@@H]1NN", "delta_h_relative_to_the_lowest_isomer_listed_kcal_per_mol": 5.5}
{"isomer": "CN(C(=O)O)[C@@H]1O[C@@H]2CNC[C@H]2[C@H]1NN", "delta_h_relative_to_the_lowest_isomer_listed_kcal_per_mol": 16.5}